**Deprotonation enthalpies (calculated, gas phase, 298.15 K, machine-learned potential, ±0.02 eV)**

CNc1cc(F)ns1

ion formed: atom; deprotonation enthalpy (eV)
- C[N-]c1cc(F)ns1: N; 14.929

CNc1cc(N)nn1C(C)(C)C

- C[N-]c1cc(N)nn1C(C)(C)C: N; 15.475
- CNc1cc([NH-])nn1C(C)(C)C: N; 16.174

CNc1cc(O)[nH]c1Cl

- CNc1cc([O-])[nH]c1Cl: O; 14.723
- CNc1cc(O)[n-]c1Cl: N; 14.809
- C[N-]c1cc(O)[nH]c1Cl: N; 16.030